Isomers of C13H20N2 (calculated, isolated molecules, 298.15 K, ±0.2 kcal/mol)

isomer,relative enthalpy (kcal/mol)
CN(C)[C@@H]1CCC[C@H](c2ccccc2)N1,0.0
CN(C)[C@@H]1CCC[C@@H](c2ccccc2)N1,1.0